Conformers (computed, gas phase, atoms numbered as in the SMILES, hydrogens last, from a machine-learned potential, ±0.004 eV)

**CN[C@H](CCN1CN[C@@H]2[C@H](C#N)CNC[C@H]21)c1cc[nH]n1**

conformer: shape, energy above the lowest (eV)
- 1: C1-N2-C3-C4 -177°; N2-C3-C4-C5 147°; C3-C4-C5-N6 56°; C4-C5-N6-C7 -162°; N2-C3-C17-C18 -125°; N8 on C9 equatorial; C11 on C10 axial; N6 on C16 equatorial, 0.000
- 2: C1-N2-C3-C4 174°; N2-C3-C4-C5 42°; C3-C4-C5-N6 -91°; C4-C5-N6-C7 -85°; N2-C3-C17-C18 63°; N8 on C9 equatorial; C11 on C10 axial; N6 on C16 equatorial, 0.027
- 3: C1-N2-C3-C4 -169°; N2-C3-C4-C5 178°; C3-C4-C5-N6 -61°; C4-C5-N6-C7 -70°; N2-C3-C17-C18 47°, 0.057
- 4: C1-N2-C3-C4 -175°; N2-C3-C4-C5 63°; C3-C4-C5-N6 -177°; C4-C5-N6-C7 -67°; N2-C3-C17-C18 67°, 0.141
- 5: C1-N2-C3-C4 -172°; N2-C3-C4-C5 51°; C3-C4-C5-N6 58°; C4-C5-N6-C7 43°; N2-C3-C17-C18 -133°, 0.182

**F[C@]12CCC[C@H]1C[C@H]1COCC[C@H]12**

- 1: C7 on C8 axial; C2 on C13 equatorial, 0.000
- 2: C7 on C8 equatorial; C2 on C13 axial, 0.128
- 3: differs in other angles, 0.233

**F[C@]12CCC[C@H]1C[C@@H]1COCC[C@@H]12**

- 1: C7 on C8 axial; C2 on C13 equatorial, 0.000
- 2: C7 on C8 equatorial; C2 on C13 axial, 0.037
- 3: differs in other angles, 0.272
- 4: differs in other angles, 0.287
- 5: differs in other angles, 0.294

**COc1ccc(C2=NOCC2)cc1**

- 1: C1-O2-C3-C4 180°; C5-C6-C7-N8 7°, 0.000
- 2: C1-O2-C3-C4 -179°; C5-C6-C7-N8 175°, 0.004

**C=CO[C@H](Cl)/C=C/B(O)O**

- 1: C1-C2-O3-C4 6°; C2-O3-C4-Cl5 -77°; O3-C4-C6-C7 -129°; C6-C7-B8-O9 8°; C7-B8-O9-H17 2°, 0.000
- 2: C1-C2-O3-C4 -179°; C2-O3-C4-Cl5 -72°; O3-C4-C6-C7 -129°; C6-C7-B8-O9 -180°; C7-B8-O9-H17 180°, 0.034
- 3: C1-C2-O3-C4 -5°; C2-O3-C4-Cl5 -158°; O3-C4-C6-C7 -132°; C6-C7-B8-O9 1°; C7-B8-O9-H17 -180°, 0.194
- 4: C1-C2-O3-C4 179°; C2-O3-C4-Cl5 -166°; O3-C4-C6-C7 -124°; C6-C7-B8-O9 -180°; C7-B8-O9-H17 -180°, 0.247

**C=CO[C@H](Cl)/C=C\B(O)O**

- 1: C1-C2-O3-C4 6°; C2-O3-C4-Cl5 -77°; O3-C4-C6-C7 -154°; C6-C7-B8-O9 147°; C7-B8-O9-H17 178°, 0.000
- 2: C1-C2-O3-C4 6°; C2-O3-C4-Cl5 -77°; O3-C4-C6-C7 -151°; C6-C7-B8-O9 141°; C7-B8-O9-H17 -3°, 0.091
- 3: C1-C2-O3-C4 174°; C2-O3-C4-Cl5 -72°; O3-C4-C6-C7 -150°; C6-C7-B8-O9 -39°; C7-B8-O9-H17 -7°, 0.124
- 4: C1-C2-O3-C4 7°; C2-O3-C4-Cl5 -78°; O3-C4-C6-C7 -136°; C6-C7-B8-O9 0°; C7-B8-O9-H17 -180°, 0.132